## Computed conformers (isolated molecules, atoms numbered as in the SMILES, hydrogens last, ±0.1 kcal/mol)

### NCn1ccnn1

conformer  shape                              ΔE (kcal/mol)
1          H8-N1-C2-N3 -60°; N1-C2-N3-C4 97°  0.00
2          H8-N1-C2-N3 78°; N1-C2-N3-C4 51°   1.56

13
NCn1ccnn1 conformer 1, 0.00 kcal/mol
N -0.749 0.955 -1.829
C 0.036 1.227 -0.661
N 0.041 0.166 0.345
C 0.941 -0.819 0.554
C 0.375 -1.589 1.537
N -0.827 -1.050 1.871
N -1.025 0.013 1.142
H -0.421 0.129 -2.309
H -1.716 0.806 -1.576
H -0.349 2.115 -0.168
H 1.072 1.397 -0.942
H 1.869 -0.878 0.016
H 0.751 -2.472 2.020

13
NCn1ccnn1 conformer 2, 1.56 kcal/mol
N -1.649 0.475 -1.030
C -0.308 0.971 -0.826
N 0.363 0.166 0.177
C 0.486 -1.175 0.249
C 1.242 -1.379 1.374
N 1.539 -0.171 1.926
N 1.004 0.764 1.194
H -2.265 0.776 -0.288
H -2.023 0.814 -1.904
H -0.226 1.994 -0.457
H 0.234 0.893 -1.767
H 0.024 -1.831 -0.464
H 1.579 -2.298 1.817

### C=C/C=C(/C(N)=O)C(=O)c1ccncc1

conformer  shape                                                                                                                         ΔE (kcal/mol)
1          C1-C2-C3-C4 -180°; C3-C4-C5-N6 -162°; C4-C5-N6-H20 14°; C3-C4-C8-O9 130°; C4-C8-C10-C11 -22°; hydrogen bond N6-H···O9 2.03 Å  0.00
2          C1-C2-C3-C4 -40°; C3-C4-C5-N6 -161°; C4-C5-N6-H20 14°; C3-C4-C8-O9 128°; C4-C8-C10-C11 161°; hydrogen bond N6-H···O9 2.05 Å   2.73
3          C1-C2-C3-C4 -180°; C3-C4-C5-N6 30°; C4-C5-N6-H20 176°; C3-C4-C8-O9 42°; C4-C8-C10-C11 23°                                     4.15
4          C1-C2-C3-C4 -179°; C3-C4-C5-N6 26°; C4-C5-N6-H20 172°; C3-C4-C8-O9 -73°; C4-C8-C10-C11 174°                                   4.49

### Fc1cccc(CCBr)c1

conformer  shape                                ΔE (kcal/mol)
1          C5-C6-C7-C8 89°; C6-C7-C8-Br9 -180°  0.00
2          C5-C6-C7-C8 77°; C6-C7-C8-Br9 67°    0.43

18
Fc1cccc(CCBr)c1 conformer 1, 0.00 kcal/mol
F -2.064 -2.709 0.674
C -1.233 -1.669 0.848
C -0.565 -1.546 2.053
C 0.287 -0.460 2.219
C 0.453 0.469 1.198
C -0.231 0.329 -0.009
C -0.012 1.307 -1.133
C 1.132 0.831 -2.010
Br 1.448 2.070 -3.477
C -1.085 -0.760 -0.182
H -0.718 -2.279 2.830
H 0.817 -0.336 3.151
H 1.112 1.315 1.340
H 0.227 2.292 -0.734
H -0.913 1.404 -1.737
H 2.066 0.770 -1.460
H 0.918 -0.129 -2.470
H -1.639 -0.900 -1.100

18
Fc1cccc(CCBr)c1 conformer 2, 0.43 kcal/mol
F -2.695 -2.187 -0.031
C -1.962 -1.063 0.027
C -2.526 0.071 0.580
C -1.755 1.227 0.629
C -0.457 1.228 0.134
C 0.097 0.071 -0.416
C 1.519 0.076 -0.904
C 2.536 -0.003 0.222
Br 2.471 -1.723 1.131
C -0.671 -1.089 -0.470
H -3.538 0.040 0.955
H -2.172 2.129 1.052
H 0.131 2.135 0.170
H 1.687 -0.745 -1.600
H 1.711 1.007 -1.443
H 3.552 0.093 -0.146
H 2.347 0.741 0.990
H -0.276 -2.007 -0.880

### CCOCOc1nnco1

conformer  shape                                                                   ΔE (kcal/mol)
1          C1-C2-O3-C4 -171°; C2-O3-C4-O5 -77°; O3-C4-O5-C6 102°; C4-O5-C6-N7 1°   0.00
2          C1-C2-O3-C4 176°; C2-O3-C4-O5 69°; O3-C4-O5-C6 80°; C4-O5-C6-N7 8°      0.05
3          C1-C2-O3-C4 -175°; C2-O3-C4-O5 -72°; O3-C4-O5-C6 -180°; C4-O5-C6-N7 0°  0.05
4          C1-C2-O3-C4 83°; C2-O3-C4-O5 75°; O3-C4-O5-C6 -177°; C4-O5-C6-N7 -2°    1.14
5          C1-C2-O3-C4 -86°; C2-O3-C4-O5 76°; O3-C4-O5-C6 78°; C4-O5-C6-N7 10°     1.14

18
CCOCOc1nnco1 conformer 1, 0.00 kcal/mol
C -2.675 0.020 -1.308
C -1.321 0.233 -0.682
O -1.519 0.419 0.723
C -0.406 0.822 1.407
O 0.517 -0.280 1.626
C 1.562 -0.328 0.830
N 1.927 0.454 -0.130
N 3.127 -0.102 -0.614
C 3.346 -1.143 0.100
O 2.393 -1.363 1.050
H -2.567 -0.146 -2.378
H -3.309 0.891 -1.152
H -3.163 -0.847 -0.869
H -0.675 -0.630 -0.847
H -0.818 1.112 -1.092
H -0.720 1.109 2.403
H 0.140 1.616 0.896
H 4.162 -1.838 0.037

18
CCOCOc1nnco1 conformer 2, 0.05 kcal/mol
C -1.252 -2.448 -1.213
C -0.544 -1.140 -1.457
O 0.518 -1.037 -0.509
C 1.293 0.080 -0.674
O 0.576 1.289 -0.329
C 0.517 1.540 0.964
N 1.108 0.968 1.955
N 0.689 1.691 3.089
C -0.099 2.603 2.656
O -0.269 2.579 1.303
H -0.564 -3.282 -1.333
H -2.072 -2.566 -1.919
H -1.656 -2.474 -0.204
H -0.124 -1.096 -2.467
H -1.225 -0.296 -1.335
H 1.566 0.247 -1.716
H 2.158 -0.013 -0.026
H -0.622 3.356 3.214

18
CCOCOc1nnco1 conformer 3, 0.05 kcal/mol
C 1.412 -2.904 -1.193
C 1.105 -1.468 -0.854
O -0.316 -1.319 -0.840
C -0.729 -0.035 -0.654
O -0.467 0.323 0.733
C -0.833 1.547 1.032
N -1.384 2.445 0.287
N -1.553 3.559 1.134
C -1.091 3.207 2.276
O -0.608 1.932 2.302
H 2.489 -3.062 -1.203
H 0.970 -3.568 -0.454
H 1.013 -3.159 -2.172
H 1.506 -1.200 0.124
H 1.524 -0.785 -1.599
H -0.196 0.686 -1.280
H -1.800 0.020 -0.822
H -1.043 3.779 3.183

18
CCOCOc1nnco1 conformer 4, 1.14 kcal/mol
C 2.338 -0.828 -1.674
C 0.879 -1.229 -1.625
O 0.514 -1.748 -0.340
C 0.223 -0.789 0.583
O -1.096 -0.253 0.264
C -1.459 0.732 1.050
N -0.838 1.256 2.053
N -1.697 2.273 2.516
C -2.722 2.244 1.749
O -2.655 1.288 0.779
H 2.593 -0.491 -2.678
H 2.556 -0.014 -0.985
H 2.971 -1.676 -1.421
H 0.223 -0.396 -1.879
H 0.678 -2.038 -2.322
H 0.173 -1.249 1.565
H 0.917 0.053 0.586
H -3.598 2.865 1.779

### COC[C@@](C)(CN)n1ncnn1

conformer  shape                                                                                        ΔE (kcal/mol)
1          C1-O2-C3-C4 175°; O2-C3-C4-C5 -70°; C3-C4-C6-N7 50°; C4-C6-N7-H23 -61°; C3-C4-N8-N9 57°      0.00
2          C1-O2-C3-C4 177°; O2-C3-C4-C5 -66°; C3-C4-C6-N7 58°; C4-C6-N7-H23 59°; C3-C4-N8-N9 -172°     0.08
3          C1-O2-C3-C4 -172°; O2-C3-C4-C5 -172°; C3-C4-C6-N7 -53°; C4-C6-N7-H23 -157°; C3-C4-N8-N9 47°  0.12
4          C1-O2-C3-C4 179°; O2-C3-C4-C5 -64°; C3-C4-C6-N7 175°; C4-C6-N7-H23 -83°; C3-C4-N8-N9 -96°    0.31
5          C1-O2-C3-C4 174°; O2-C3-C4-C5 56°; C3-C4-C6-N7 173°; C4-C6-N7-H23 57°; C3-C4-N8-N9 -55°      0.31

### CC(C)(C)CSCCF

conformer  shape                                                                     ΔE (kcal/mol)
1          C1-C2-C5-S6 -61°; C2-C5-S6-C7 -100°; C5-S6-C7-C8 -79°; S6-C7-C8-F9 178°   0.00
2          C1-C2-C5-S6 -179°; C2-C5-S6-C7 -174°; C5-S6-C7-C8 -77°; S6-C7-C8-F9 179°  0.40
3          C1-C2-C5-S6 56°; C2-C5-S6-C7 151°; C5-S6-C7-C8 -83°; S6-C7-C8-F9 67°      0.91
4          C1-C2-C5-S6 -62°; C2-C5-S6-C7 -98°; C5-S6-C7-C8 -179°; S6-C7-C8-F9 179°   1.22
5          C1-C2-C5-S6 61°; C2-C5-S6-C7 180°; C5-S6-C7-C8 -180°; S6-C7-C8-F9 180°    1.34